Conformers, calculated (gas phase, atoms numbered as in the SMILES, hydrogens last, ±0.1 kcal/mol)

CC(=O)NCC(=O)/C=C/C1CCC1

conformer: shape | energy above the lowest (kcal/mol)
- 1: C1-C2-N4-C5 -179°; C2-N4-C5-C6 179°; N4-C5-C6-O7 0°; C5-C6-C8-C9 -1°; C8-C9-C10-C11 128° | 0.00
- 2: C1-C2-N4-C5 177°; C2-N4-C5-C6 -176°; N4-C5-C6-O7 -1°; C5-C6-C8-C9 -180°; C8-C9-C10-C11 128° | 0.25
- 3: C1-C2-N4-C5 175°; C2-N4-C5-C6 -169°; N4-C5-C6-O7 0°; C5-C6-C8-C9 -180°; C8-C9-C10-C11 -116° | 0.47
- 4: C1-C2-N4-C5 179°; C2-N4-C5-C6 -177°; N4-C5-C6-O7 -1°; C5-C6-C8-C9 0°; C8-C9-C10-C11 131° | 0.82
- 5: C1-C2-N4-C5 -177°; C2-N4-C5-C6 175°; N4-C5-C6-O7 1°; C5-C6-C8-C9 180°; C8-C9-C10-C11 131° | 0.98

CC(=O)NCC(=O)/C=C\C1CCC1

- 1: C1-C2-N4-C5 -178°; C2-N4-C5-C6 178°; N4-C5-C6-O7 -1°; C5-C6-C8-C9 -169°; C8-C9-C10-C11 162° | 0.00
- 2: C1-C2-N4-C5 178°; C2-N4-C5-C6 -177°; N4-C5-C6-O7 0°; C5-C6-C8-C9 -167°; C8-C9-C10-C11 -111° | 0.00
- 3: C1-C2-N4-C5 179°; C2-N4-C5-C6 179°; N4-C5-C6-O7 0°; C5-C6-C8-C9 -176°; C8-C9-C10-C11 -180° | 1.20
- 4: C1-C2-N4-C5 178°; C2-N4-C5-C6 179°; N4-C5-C6-O7 5°; C5-C6-C8-C9 0°; C8-C9-C10-C11 99° | 1.34

CC(=O)NCC(=O)/C=C\C=O

- 1: C1-C2-N4-C5 180°; C2-N4-C5-C6 177°; N4-C5-C6-O7 1°; C5-C6-C8-C9 178°; C8-C9-C10-O11 -179° | 0.00
- 2: C1-C2-N4-C5 -179°; C2-N4-C5-C6 175°; N4-C5-C6-O7 2°; C5-C6-C8-C9 165°; C8-C9-C10-O11 177° | 0.01
- 3: C1-C2-N4-C5 -177°; C2-N4-C5-C6 174°; N4-C5-C6-O7 0°; C5-C6-C8-C9 175°; C8-C9-C10-O11 178° | 0.05
- 4: C1-C2-N4-C5 -178°; C2-N4-C5-C6 -98°; N4-C5-C6-O7 -134°; C5-C6-C8-C9 -157°; C8-C9-C10-O11 -179° | 1.32
- 5: C1-C2-N4-C5 -166°; C2-N4-C5-C6 85°; N4-C5-C6-O7 6°; C5-C6-C8-C9 -161°; C8-C9-C10-O11 -177° | 1.37

CC(=O)NCC(=O)/C=C\CF

- 1: C1-C2-N4-C5 -179°; C2-N4-C5-C6 180°; N4-C5-C6-O7 -1°; C5-C6-C8-C9 179°; C8-C9-C10-F11 -179° | 0.00
- 2: C1-C2-N4-C5 -175°; C2-N4-C5-C6 169°; N4-C5-C6-O7 -1°; C5-C6-C8-C9 179°; C8-C9-C10-F11 179° | 0.12
- 3: C1-C2-N4-C5 175°; C2-N4-C5-C6 -168°; N4-C5-C6-O7 1°; C5-C6-C8-C9 180°; C8-C9-C10-F11 -179° | 0.29

CC(=O)NCC(=O)/C=C/N

- 1: C1-C2-N4-C5 179°; C2-N4-C5-C6 179°; N4-C5-C6-O7 0°; C5-C6-C8-C9 -180°; C8-C9-N10-H19 169° | 0.00
- 2: C1-C2-N4-C5 178°; C2-N4-C5-C6 -177°; N4-C5-C6-O7 0°; C5-C6-C8-C9 -179°; C8-C9-N10-H19 -170° | 0.28
- 3: C1-C2-N4-C5 179°; C2-N4-C5-C6 -177°; N4-C5-C6-O7 -2°; C5-C6-C8-C9 -2°; C8-C9-N10-H19 164° | 0.81
- 4: C1-C2-N4-C5 177°; C2-N4-C5-C6 -106°; N4-C5-C6-O7 -89°; C5-C6-C8-C9 -2°; C8-C9-N10-H19 166° | 1.57

CC(=O)NCC(=O)/C=C\N

- 1: C1-C2-N4-C5 -179°; C2-N4-C5-C6 -180°; N4-C5-C6-O7 0°; C5-C6-C8-C9 180°; C8-C9-N10-H19 -180°; hydrogen bond N10-H···O7 1.95 Å | 0.00
- 2: C1-C2-N4-C5 -178°; C2-N4-C5-C6 175°; N4-C5-C6-O7 1°; C5-C6-C8-C9 -180°; C8-C9-N10-H19 -180°; hydrogen bond N10-H···O7 1.95 Å | 0.31
- 3: C1-C2-N4-C5 180°; C2-N4-C5-C6 -98°; N4-C5-C6-O7 -124°; C5-C6-C8-C9 -180°; C8-C9-N10-H19 -177°; hydrogen bond N10-H···O7 1.93 Å | 2.83
- 4: C1-C2-N4-C5 -1°; C2-N4-C5-C6 -180°; N4-C5-C6-O7 0°; C5-C6-C8-C9 180°; C8-C9-N10-H19 180°; hydrogen bond N10-H···O7 1.95 Å | 3.75